## Heats of reaction (computed, isolated molecules, 298.15 K, ±0.8 kcal/mol)

reaction	ΔH (kcal/mol)
COP(=O)(OC)C1CCCCC1 + O = CO + COP(=O)(O)C1CCCCC1	3.3
COP(=O)(OC)C1CCCCC1 + ClCl = COP(=O)(OC)C1CCCCC1Cl + Cl	-30.5
COP(=O)(OC)C1CCCCC1 + ClCl = COP(=O)(OC)C1(Cl)CCCCC1 + Cl	-29.5
CP(C)(=O)C1CCCC(c2ccccc2)C1 + ClCl = CP(C)(=O)C1CCCC(c2ccccc2)C1Cl + Cl	-29.8
CP(C)(=O)C1CCCC(c2ccccc2)C1 + ClCl = CP(C)(=O)C1CC(c2ccccc2)CCC1Cl + Cl	-30.1
CP(C)(=O)C1CCCC(c2ccccc2)C1 + O[N+](=O)[O-] = CP(C)(=O)C1CCCC(c2cccc([N+](=O)[O-])c2)C1 + O	-31.1
CP(C)(=O)C1CCCC(c2ccccc2)C1 + ClCl = CP(C)(=O)C1CCCC(c2ccc(Cl)cc2)C1 + Cl	-29.5
CP(C)(=O)C1CCCC(c2ccccc2)C1 + O[N+](=O)[O-] = CP(C)(=O)C1CCCC(c2ccccc2[N+](=O)[O-])C1 + O	-28.4
CP(C)(=O)C1CCCC(c2ccccc2)C1 + ClCl = CP(C)(=O)C1CCCC(c2cccc(Cl)c2)C1 + Cl	-29.7
CS(=O)(=O)C1CCCC(Br)C1 + Cl = CS(=O)(=O)C1CCCC(Cl)C1 + Br	1.9
CS(=O)(=O)C1CCCC(Br)C1 + N = CS(=O)(=O)C1CCCC(N)C1 + Br	4.7
CS(=O)(=O)C1CCCC(Br)C1 + ClCl = CS(=O)(=O)C1CCCC(Cl)(Br)C1 + Cl	-28.1
CS(=O)(=O)C1CCCC(Br)C1 = CS(=O)(=O)C1C=CCCC1 + Br	17.8
CS(=O)(=O)C1CCCC(Br)C1 + ClCl = CS(=O)(=O)C1CC(Br)CCC1Cl + Cl	-28.1
CS(=O)(=O)C1CCCC(Br)C1 = CS(=O)(=O)C1CC=CCC1 + Br	17.8
CS(=O)(=O)C1CCCC(C(=O)N=[N+]=[N-])C1 = CS(=O)(=O)C1CCCC(N=C=O)C1 + N#N	-55.3
CS(=O)(=O)C1CCCC(C(=O)N=[N+]=[N-])C1 + ClCl = CS(=O)(=O)C1CCCC(C(=O)N=[N+]=[N-])C1Cl + Cl	-27.8
CS(=O)(=O)C1CCCC(C(=O)N=[N+]=[N-])C1 + [H][H] = CS(=O)(=O)C1CCCC(C(N)=O)C1 + N#N	-82.9
CS(=O)(=O)C1CCCC(C(=O)N=[N+]=[N-])C1 + C#C = CS(=O)(=O)C1CCCC(C(=O)n2ccnn2)C1	-59.9
CS(=O)(=O)C1CCCC(C(=O)N=[N+]=[N-])C1 + C = CC1CCCC(S(C)(=O)=O)C1 + [N-]=[N+]=NC=O	9.8
CS(=O)(=O)C1CCCC(C(=O)N=[N+]=[N-])C1 + ClCl = CS(=O)(=O)C1(Cl)CCCC(C(=O)N=[N+]=[N-])C1 + Cl	-28.3